**Enthalpies of homolysis (calculated, gas phase, 298.15 K, some bonds left out, machine-learned potential, ±0.02 eV)**

NC1c2nnoc2NC([N+](=O)[O-])C1C(=O)O:

| bond | radicals formed | enthalpy of homolysis (eV) |
| --- | --- | --- |
| C-H | N[C]1c2nnoc2NC([N+](=O)[O-])C1C(=O)O + hydrogen atom, [H] | 3.701 |
| C-H | NC1c2nnoc2N[C]([N+](=O)[O-])C1C(=O)O + hydrogen atom, [H] | 3.829 |
| N-H | NC1c2nnoc2[N]C([N+](=O)[O-])C1C(=O)O + hydrogen atom, [H] | 4.003 |
| C-C | NC1[CH]C([N+](=O)[O-])Nc2onnc21 + O=[C]O | 4.050 |
| C-H | NC1[C](C(=O)O)C([N+](=O)[O-])Nc2onnc21 + hydrogen atom, [H] | 4.075 |
| N-H | [NH]C1c2nnoc2NC([N+](=O)[O-])C1C(=O)O + hydrogen atom, [H] | 4.479 |
| O-H | NC1c2nnoc2NC([N+](=O)[O-])C1C([O])=O + hydrogen atom, [H] | 4.817 |
| C-O | NC1c2nnoc2NC([N+](=O)[O-])C1[C]=O + hydroxyl radical, [OH] | 4.845 |

C=CC1CN(S(C)(=O)=O)CCO1:

| bond | radicals formed | enthalpy of homolysis (eV) |
| --- | --- | --- |
| N-S | C=CC1C[N]CCO1 + C[S](=O)=O | 3.118 |
| C-S | C=CC1CN([S](=O)=O)CCO1 + methyl radical, [CH3] | 3.207 |
| C-H | C=C[C]1CN(S(C)(=O)=O)CCO1 + hydrogen atom, [H] | 3.637 |
| C-H | C=CC1CN(S(C)(=O)=O)[CH]CO1 + hydrogen atom, [H] | 4.142 |
| C-H | C=CC1[CH]N(S(C)(=O)=O)CCO1 + hydrogen atom, [H] | 4.169 |
| C-H | C=CC1CN(S(C)(=O)=O)C[CH]O1 + hydrogen atom, [H] | 4.262 |
| C-C | vinyl radical, [CH]=C + CS(=O)(=O)N1C[CH]OCC1 | 4.332 |
| C-H | [CH2]S(=O)(=O)N1CCOC(C=C)C1 + hydrogen atom, [H] | 4.491 |
| C-H | C=[C]C1CN(S(C)(=O)=O)CCO1 + hydrogen atom, [H] | 4.771 |
| C-H | [CH]=CC1CN(S(C)(=O)=O)CCO1 + hydrogen atom, [H] | 4.857 |

O=C(O)N(C(F)F)[N+](=O)[O-]:

| bond | radicals formed | enthalpy of homolysis (eV) |
| --- | --- | --- |
| N-N | O=C(O)[N]C(F)F + O=[N+][O-] | 1.820 |
| C-N | O=[C]O + O=[N+]([O-])[N]C(F)F | 3.873 |
| C-N | O=C(O)[N][N+](=O)[O-] + F[CH]F | 4.027 |
| C-H | O=C(O)N([C](F)F)[N+](=O)[O-] + hydrogen atom, [H] | 4.517 |
| C-O | O=[C]N(C(F)F)[N+](=O)[O-] + hydroxyl radical, [OH] | 4.696 |
| O-H | [O]C(=O)N(C(F)F)[N+](=O)[O-] + hydrogen atom, [H] | 4.895 |
| C-F | O=C(O)N([CH]F)[N+](=O)[O-] + fluorine atom, [F] | 5.072 |

NC(=O)CNC(=O)NCO:

| bond | radicals formed | enthalpy of homolysis (eV) |
| --- | --- | --- |
| C-C | N[C]=O + [CH2]NC(=O)NCO | 3.587 |
| C-H | NC(=O)[CH]NC(=O)NCO + hydrogen atom, [H] | 3.674 |
| C-N | [CH2]C(N)=O + [NH]C(=O)NCO | 3.921 |
| C-O | [CH2]NC(=O)NCC(N)=O + hydroxyl radical, [OH] | 4.079 |
| C-N | [NH]C(=O)NCC(N)=O + [CH2]O | 4.092 |
| C-H | NC(=O)CNC(=O)N[CH]O + hydrogen atom, [H] | 4.142 |
| C-N | [NH]CC(N)=O + O=[C]NCO | 4.163 |
| C-N | NC(=O)CN[C]=O + [NH]CO | 4.226 |
| C-N | amino radical, [NH2] + O=[C]CNC(=O)NCO | 4.388 |
| N-H | NC(=O)C[N]C(=O)NCO + hydrogen atom, [H] | 4.532 |
| N-H | NC(=O)CNC(=O)[N]CO + hydrogen atom, [H] | 4.544 |
| O-H | NC(=O)CNC(=O)NC[O] + hydrogen atom, [H] | 4.691 |
| N-H | [NH]C(=O)CNC(=O)NCO + hydrogen atom, [H] | 4.934 |